## Bond lengths and angles, calculated (gas phase, atoms numbered as in the SMILES, hydrogens last)

### CO[C@]1(OC(F)(F)F)C[C@@H]([N+](=O)[O-])Nc2nc(N)sc21

| bond | length (Å) |
| --- | --- |
| C1-O2 | 1.424 |
| O2-C3 | 1.385 |
| C3-O4 | 1.468 |
| O4-C5 | 1.345 |
| C5-F6 | 1.325 |
| C5-F7 | 1.336 |
| C5-F8 | 1.331 |
| C3-C9 | 1.532 |
| C9-C10 | 1.523 |
| C10-N11 | 1.552 |
| N11=O12 | 1.219 |
| N11-O13 | 1.215 |
| C10-N14 | 1.409 |
| N14-C15 | 1.385 |
| C15:N16 | 1.366 |
| N16:C17 | 1.305 |
| C17-N18 | 1.369 |
| C17:S19 | 1.734 |
| S19:C20 | 1.735 |
| C20-C3 | 1.479 |
| C20:C15 | 1.360 |

| angle | value (degrees) |
| --- | --- |
| C1-O2-C3 | 116.1 |
| O2-C3-O4 | 109.7 |
| O2-C3-C9 | 113.4 |
| O2-C3-C20 | 108.3 |
| O4-C3-C9 | 102.2 |
| O4-C3-C20 | 114.6 |
| C9-C3-C20 | 108.7 |
| C3-O4-C5 | 120.6 |
| O4-C5-F6 | 107.6 |
| O4-C5-F7 | 113.1 |
| O4-C5-F8 | 112.9 |
| F6-C5-F7 | 108.0 |
| F6-C5-F8 | 107.8 |
| F7-C5-F8 | 107.2 |

### COC1(OC)[C@H](N(C)C)[C@H](S(=O)(=O)Nc2nnsn2)C[C@@H]1P(C)C

| bond | length (Å) |
| --- | --- |
| C1-O2 | 1.425 |
| O2-C3 | 1.390 |
| C3-O4 | 1.419 |
| O4-C5 | 1.416 |
| C3-C6 | 1.567 |
| C6-N7 | 1.438 |
| N7-C8 | 1.452 |
| N7-C9 | 1.453 |
| C6-C10 | 1.558 |
| C10-S11 | 1.761 |
| S11=O12 | 1.428 |
| S11=O13 | 1.423 |
| S11-N14 | 1.673 |
| N14-C15 | 1.376 |
| C15:N16 | 1.373 |
| N16:N17 | 1.293 |
| N17:S18 | 1.650 |
| S18:N19 | 1.620 |
| C10-C20 | 1.523 |
| C20-C21 | 1.542 |
| C21-P22 | 1.857 |
| P22-C23 | 1.842 |
| P22-C24 | 1.835 |
| C21-C3 | 1.556 |
| N19:C15 | 1.314 |

| angle | value (degrees) |
| --- | --- |
| C1-O2-C3 | 115.1 |
| O2-C3-O4 | 111.4 |
| O2-C3-C6 | 115.3 |
| O2-C3-C21 | 109.2 |
| O4-C3-C6 | 102.4 |
| O4-C3-C21 | 110.9 |
| C6-C3-C21 | 107.5 |
| C3-O4-C5 | 115.7 |
| C3-C6-N7 | 113.6 |
| C3-C6-C10 | 98.6 |
| N7-C6-C10 | 121.4 |
| C6-N7-C8 | 119.7 |
| C6-N7-C9 | 115.4 |
| C8-N7-C9 | 112.0 |

### COC1(OC)[C@H](N(C)C)[C@@H](S(=O)(=O)Nc2nnsn2)C[C@@H]1P(C)C

| bond | length (Å) |
| --- | --- |
| C1-O2 | 1.423 |
| O2-C3 | 1.406 |
| C3-O4 | 1.395 |
| O4-C5 | 1.424 |
| C3-C6 | 1.562 |
| C6-N7 | 1.445 |
| N7-C8 | 1.452 |
| N7-C9 | 1.455 |
| C6-C10 | 1.563 |
| C10-S11 | 1.768 |
| S11=O12 | 1.425 |
| S11=O13 | 1.428 |
| S11-N14 | 1.672 |
| N14-C15 | 1.377 |
| C15:N16 | 1.372 |
| N16:N17 | 1.293 |
| N17:S18 | 1.649 |
| S18:N19 | 1.620 |
| C10-C20 | 1.536 |
| C20-C21 | 1.528 |
| C21-P22 | 1.852 |
| P22-C23 | 1.839 |
| P22-C24 | 1.835 |
| C21-C3 | 1.537 |
| N19:C15 | 1.315 |

| angle | value (degrees) |
| --- | --- |
| C1-O2-C3 | 117.3 |
| O2-C3-O4 | 112.4 |
| O2-C3-C6 | 105.7 |
| O2-C3-C21 | 114.6 |
| O4-C3-C6 | 113.8 |
| O4-C3-C21 | 108.0 |
| C6-C3-C21 | 102.1 |
| C3-O4-C5 | 116.3 |
| C3-C6-N7 | 114.8 |
| C3-C6-C10 | 103.4 |
| N7-C6-C10 | 118.0 |
| C6-N7-C8 | 116.4 |
| C6-N7-C9 | 114.3 |
| C8-N7-C9 | 110.5 |

### COC1(OC)CCCSC[C@H]1F

| bond | length (Å) |
| --- | --- |
| C1-O2 | 1.417 |
| O2-C3 | 1.409 |
| C3-O4 | 1.406 |
| O4-C5 | 1.425 |
| C3-C6 | 1.534 |
| C6-C7 | 1.526 |
| C7-C8 | 1.526 |
| C8-S9 | 1.807 |
| S9-C10 | 1.802 |
| C10-C11 | 1.515 |
| C11-F12 | 1.393 |
| C11-C3 | 1.539 |

| angle | value (degrees) |
| --- | --- |
| C1-O2-C3 | 116.1 |
| O2-C3-O4 | 111.8 |
| O2-C3-C6 | 111.2 |
| O2-C3-C11 | 102.9 |
| O4-C3-C6 | 106.7 |
| O4-C3-C11 | 113.7 |
| C6-C3-C11 | 110.6 |
| C3-O4-C5 | 116.6 |
| C3-C6-C7 | 117.7 |
| C6-C7-C8 | 116.4 |
| C7-C8-S9 | 115.2 |
| C8-S9-C10 | 98.7 |
| S9-C10-C11 | 116.2 |
| C10-C11-F12 | 105.9 |

### CO[C@]1(O[C@]23CCCC[C@H]2O3)S[C@H](Cl)N[C@H](C(F)F)[C@H]1O

| bond | length (Å) |
| --- | --- |
| C1-O2 | 1.424 |
| O2-C3 | 1.379 |
| C3-O4 | 1.386 |
| O4-C5 | 1.401 |
| C5-C6 | 1.504 |
| C6-C7 | 1.526 |
| C7-C8 | 1.524 |
| C8-C9 | 1.528 |
| C9-C10 | 1.507 |
| C10-O11 | 1.448 |
| C3-S12 | 1.869 |
| S12-C13 | 1.794 |
| C13-Cl14 | 1.892 |
| C13-N15 | 1.396 |
| N15-C16 | 1.454 |
| C16-C17 | 1.521 |
| C17-F18 | 1.367 |
| C17-F19 | 1.359 |
| C16-C20 | 1.534 |
| C20-O21 | 1.407 |
| C20-C3 | 1.534 |
| C10-C5 | 1.461 |
| O11-C5 | 1.404 |

| angle | value (degrees) |
| --- | --- |
| C1-O2-C3 | 116.9 |
| O2-C3-O4 | 109.0 |
| O2-C3-S12 | 106.5 |
| O2-C3-C20 | 114.4 |
| O4-C3-S12 | 112.7 |
| O4-C3-C20 | 106.5 |
| S12-C3-C20 | 107.9 |
| C3-O4-C5 | 119.5 |
| O4-C5-C6 | 117.5 |
| O4-C5-C10 | 113.6 |
| O4-C5-O11 | 115.1 |
| C6-C5-C10 | 121.3 |
| C6-C5-O11 | 116.2 |
| C10-C5-O11 | 60.7 |

### CO[C@]1(O[C@]23CCCC[C@H]2O3)S[C@H](Cl)N[C@H](C(F)F)[C@@H]1O

| bond | length (Å) |
| --- | --- |
| C1-O2 | 1.423 |
| O2-C3 | 1.377 |
| C3-O4 | 1.426 |
| O4-C5 | 1.400 |
| C5-C6 | 1.512 |
| C6-C7 | 1.531 |
| C7-C8 | 1.522 |
| C8-C9 | 1.524 |
| C9-C10 | 1.500 |
| C10-O11 | 1.446 |
| C3-S12 | 1.839 |
| S12-C13 | 1.812 |
| C13-Cl14 | 1.772 |
| C13-N15 | 1.439 |
| N15-C16 | 1.460 |
| C16-C17 | 1.512 |
| C17-F18 | 1.349 |
| C17-F19 | 1.368 |
| C16-C20 | 1.531 |
| C20-O21 | 1.396 |
| C20-C3 | 1.544 |
| C10-C5 | 1.463 |
| O11-C5 | 1.426 |

| angle | value (degrees) |
| --- | --- |
| C1-O2-C3 | 116.1 |
| O2-C3-O4 | 112.6 |
| O2-C3-S12 | 110.0 |
| O2-C3-C20 | 106.8 |
| O4-C3-S12 | 105.4 |
| O4-C3-C20 | 112.2 |
| S12-C3-C20 | 110.0 |
| C3-O4-C5 | 118.6 |
| O4-C5-C6 | 118.3 |
| O4-C5-C10 | 114.0 |
| O4-C5-O11 | 114.6 |
| C6-C5-C10 | 121.4 |
| C6-C5-O11 | 115.0 |
| C10-C5-O11 | 60.1 |